Calculated geometry of C=C(/N=N/c1ccc2nonc2c1)c1ccccc1C(F)(F)F, C15H9F3N4O (gas phase, Å, at the energy minimum):

Rotational constants (GHz): 0.501, 0.129, 0.125

32
C=C(/N=N/c1ccc2nonc2c1)c1ccccc1C(F)(F)F
C 1.042 -2.390 2.005
C 0.834 -1.293 1.270
N -0.511 -1.035 0.907
N -0.650 0.006 0.220
C -1.989 0.268 -0.168
C -3.085 -0.615 0.165
C -4.358 -0.351 -0.226
C -4.570 0.842 -0.981
N -5.678 1.339 -1.482
O -5.289 2.492 -2.107
N -3.949 2.725 -2.002
C -3.488 1.708 -1.305
C -2.161 1.414 -0.890
C 1.915 -0.355 0.861
C 2.179 0.751 1.666
C 3.176 1.658 1.328
C 3.920 1.472 0.171
C 3.668 0.375 -0.643
C 2.671 -0.533 -0.302
C 2.441 -1.732 -1.182
F 2.855 -2.864 -0.593
F 3.100 -1.636 -2.340
F 1.148 -1.901 -1.480
H 0.204 -3.015 2.279
H 2.035 -2.671 2.320
H -2.853 -1.501 0.735
H -5.182 -1.006 0.012
H -1.322 2.049 -1.128
H 1.593 0.896 2.562
H 3.368 2.507 1.968
H 4.695 2.174 -0.099
H 4.243 0.222 -1.543